Calculated positions (Å), molecules relaxed and distorted. Atoms in the order of the SMILES, hydrogens last

**O=[N+]([O-])[C@@H](CO)Cc1ccco1**

Relaxed:
atom x y z
O1 1.457 -1.022 3.033
N2 0.371 -0.599 2.685
O3 -0.462 -0.107 3.440
C4 0.055 -0.649 1.214
C5 -1.447 -0.631 0.984
O6 -2.041 0.620 1.231
C7 0.790 0.522 0.556
C8 0.668 0.458 -0.920
C9 -0.026 1.185 -1.831
C10 0.248 0.598 -3.108
C11 1.079 -0.444 -2.872
O12 1.348 -0.549 -1.541
H13 0.481 -1.592 0.877
H14 -1.913 -1.422 1.578
H15 -1.613 -0.855 -0.068
H16 -1.955 0.777 2.176
H17 1.838 0.489 0.851
H18 0.352 1.456 0.901
H19 -0.660 2.025 -1.610
H20 -0.123 0.911 -4.068
H21 1.555 -1.168 -3.505

0.319 eV higher:
atom x y z
O1 1.448 -1.036 3.024
N2 0.331 -0.590 2.674
O3 -0.487 -0.089 3.406
C4 0.033 -0.690 1.215
C5 -1.483 -0.653 0.976
O6 -2.030 0.635 1.211
C7 0.796 0.531 0.556
C8 0.649 0.444 -0.878
C9 -0.036 1.160 -1.833
C10 0.236 0.562 -3.118
C11 1.092 -0.442 -2.870
O12 1.345 -0.569 -1.555
H13 0.482 -1.595 0.896
H14 -1.880 -1.424 1.590
H15 -1.631 -0.887 -0.066
H16 -1.961 0.782 2.167
H17 1.802 0.509 0.833
H18 0.358 1.490 0.923
H19 -0.641 1.996 -1.580
H20 -0.082 0.913 -4.073
H21 1.557 -1.158 -3.489

**C=CO[C@@H](/C=C/[SiH3])CC**

4.460 eV higher:
atom x y z
C1 -0.774 1.937 1.548
C2 -1.449 0.701 1.531
O3 -1.270 -0.196 0.682
C4 -0.508 0.051 -0.501
C5 1.015 -0.035 -0.120
C6 1.595 -0.416 0.902
Si7 3.461 -0.529 0.953
C8 -0.760 -0.736 -1.704
C9 -2.128 -0.755 -2.059
H10 -1.102 2.354 2.465
H11 -0.129 2.352 0.838
H12 -2.043 0.397 2.275
H13 -0.801 1.053 -0.837
H14 1.762 0.354 -1.154
H15 0.996 -0.693 1.746
H16 4.021 -0.029 -0.044
H17 3.620 0.093 2.223
H18 3.798 -2.020 1.039
H19 -0.777 -1.996 -1.235
H20 -0.104 -0.688 -2.530
H21 -2.478 -1.550 -2.811
H22 -2.820 -1.048 -1.246
H23 -2.515 0.218 -2.529

Relaxed:
atom x y z
C1 -0.934 1.920 1.647
C2 -1.467 0.702 1.554
O3 -1.254 -0.240 0.602
C4 -0.462 0.125 -0.520
C5 1.012 0.075 -0.232
C6 1.569 -0.424 0.877
Si7 3.403 -0.496 1.115
C8 -0.822 -0.841 -1.641
C9 -2.273 -0.719 -2.079
H10 -1.237 2.546 2.469
H11 -0.201 2.305 0.956
H12 -2.173 0.333 2.285
H13 -0.738 1.142 -0.825
H14 1.637 0.455 -1.036
H15 0.898 -0.787 1.650
H16 4.051 0.120 -0.060
H17 3.809 0.233 2.333
H18 3.868 -1.891 1.251
H19 -0.608 -1.851 -1.288
H20 -0.152 -0.648 -2.481
H21 -2.495 -1.422 -2.881
H22 -2.943 -0.926 -1.249
H23 -2.486 0.286 -2.444